Calculated vibrations (gas phase, harmonic)

CS(=O)(=O)C(=O)CC(=O)CF, C5H7FO4S:

Harmonic vibrations (cm^-1): 19, 37, 74, 84, 134, 164, 185, 200, 204, 293, 330, 373, 428, 468, 491, 514, 561, 619, 700, 789, 809, 906, 972, 979, 998, 1090, 1104, 1168, 1188, 1221, 1268, 1325, 1350, 1366, 1389, 1451, 1454, 1460, 1483, 1781, 1814, 3066, 3072, 3077, 3142, 3145, 3173, 3188
Zero-point energy: 78.8 kcal/mol
Entropy at 298.15 K (vibrations below 60 cm^-1 counted as 60): 460.4 J/(mol K)
Rotational constants (GHz): 1.616, 0.655, 0.600

OCCCBc1ccccc1, C9H13BO:

Harmonic vibrations (cm^-1): 16, 37, 76, 120, 162, 211, 235, 254, 350, 360, 403, 446, 466, 564, 593, 626, 705, 752, 792, 842, 870, 882, 924, 957, 989, 1000, 1014, 1017, 1034, 1042, 1050, 1094, 1102, 1128, 1168, 1175, 1202, 1203, 1265, 1272, 1313, 1322, 1350, 1383, 1390, 1427, 1455, 1470, 1486, 1526, 1529, 1615, 1642, 2555, 2972, 2992, 3031, 3047, 3075, 3089, 3171, 3177, 3186, 3196, 3205, 3862
Zero-point energy: 127.0 kcal/mol
Entropy at 298.15 K (vibrations below 60 cm^-1 counted as 60): 438.0 J/(mol K)
Rotational constants (GHz): 2.568, 0.468, 0.446